# Calculated geometry (isolated molecules, Å, at the energy minimum)

26
C8H15NO2
O -3.6817 0.6105 -0.9319
H -2.1649 0.2675 0.4315
C 1.3025 -0.1876 0.5576
C 2.3711 -0.8359 -0.3189
H -2.9917 -1.1440 -0.2362
H 1.2356 1.1428 2.2707
H 2.6074 0.0310 2.2741
H 2.9649 -0.0791 -0.8344
C -1.5274 -0.2987 -1.5506
N -3.3940 1.9759 -0.7053
H 1.9279 -1.4914 -1.0687
C 0.4078 0.7472 -0.2826
C -2.5589 -0.1756 -0.4798
H -1.8736 -0.7428 -2.4764
O -4.2601 2.6589 -1.1038
C -0.2539 0.0968 -1.4585
H 3.0473 -1.4363 0.2909
C 0.4558 -1.2715 1.2190
C 1.9775 0.6536 1.6376
H 0.3757 -0.0695 -2.3254
H 2.6057 1.4267 1.1927
H 1.0840 -1.9317 1.8182
H -0.3358 1.1979 0.3768
H 1.0317 1.5657 -0.6525
H -0.0602 -1.8791 0.4749
H -0.2925 -0.8311 1.8811
SMILES: CC(C)(C)C/C=C\CON=O